Bond dissociation enthalpies, computed (gas phase, 298.15 K, ±0.5 kcal/mol)

COC(=O)c1nc(N(C)C)c[nH]1:

bond: radicals formed | bond dissociation enthalpy (kcal/mol)
C-C: CO[C]=O + CN(C)c1c[nH][c]n1 | 112.7
C-H: COC(=O)c1nc(N(C)C)[c][nH]1 + hydrogen atom, [H] | 110.4
C-N: COC(=O)c1n[c]c[nH]1 + C[N]C | 102.0
C-O: methoxy radical, C[O] + CN(C)c1c[nH]c([C]=O)n1 | 101.1
C-H: [CH2]OC(=O)c1nc(N(C)C)c[nH]1 + hydrogen atom, [H] | 99.2
C-H: [CH2]N(C)c1c[nH]c(C(=O)OC)n1 + hydrogen atom, [H] | 91.6
N-H: COC(=O)C1=NC(N(C)C)=C[N]1 + hydrogen atom, [H] | 84.1
C-O: methyl radical, [CH3] + CN(C)c1c[nH]c(C([O])=O)n1 | 81.2
C-N: C[N]c1c[nH]c(C(=O)OC)n1 + methyl radical, [CH3] | 69.4

COC(=O)c1nc(N)c[nH]1:

C-H: COC(=O)c1nc(N)[c][nH]1 + hydrogen atom, [H] | 114.2
C-C: CO[C]=O + Nc1c[nH][c]n1 | 113.1
C-N: COC(=O)c1n[c]c[nH]1 + amino radical, [NH2] | 108.9
C-O: methoxy radical, C[O] + Nc1c[nH]c([C]=O)n1 | 101.1
C-H: [CH2]OC(=O)c1nc(N)c[nH]1 + hydrogen atom, [H] | 99.2
N-H: COC(=O)c1nc([NH])c[nH]1 + hydrogen atom, [H] | 88.3
N-H: COC(=O)C1=NC(N)=C[N]1 + hydrogen atom, [H] | 87.2
C-O: methyl radical, [CH3] + Nc1c[nH]c(C([O])=O)n1 | 86.8

COC(=O)c1nc(NC(C)=O)c[nH]1:

C-H: COC(=O)c1nc(NC(C)=O)[c][nH]1 + hydrogen atom, [H] | 122.4
C-N: COC(=O)c1n[c]c[nH]1 + CC([NH])=O | 118.5
C-C: CO[C]=O + CC(=O)Nc1c[nH][c]n1 | 113.1
C-O: methoxy radical, C[O] + CC(=O)Nc1c[nH]c([C]=O)n1 | 101.3
C-H: [CH2]OC(=O)c1nc(NC(C)=O)c[nH]1 + hydrogen atom, [H] | 99.3
N-H: COC(=O)c1nc([N]C(C)=O)c[nH]1 + hydrogen atom, [H] | 98.2
C-H: [CH2]C(=O)Nc1c[nH]c(C(=O)OC)n1 + hydrogen atom, [H] | 97.8
N-H: COC(=O)C1=NC(NC(C)=O)=C[N]1 + hydrogen atom, [H] | 94.5
C-O: methyl radical, [CH3] + CC(=O)Nc1c[nH]c(C([O])=O)n1 | 89.8
C-C: COC(=O)c1nc(N[C]=O)c[nH]1 + methyl radical, [CH3] | 89.7
C-N: COC(=O)c1nc([NH])c[nH]1 + acetyl radical, C[C]=O | 84.3

COC(=O)c1nc(O)c[nH]1:

C-H: COC(=O)c1nc(O)[c][nH]1 + hydrogen atom, [H] | 122.3
C-O: COC(=O)c1n[c]c[nH]1 + hydroxyl radical, [OH] | 117.6
C-C: CO[C]=O + Oc1c[nH][c]n1 | 113.3
C-O: methoxy radical, C[O] + O=[C]c1nc(O)c[nH]1 | 101.3
C-H: [CH2]OC(=O)c1nc(O)c[nH]1 + hydrogen atom, [H] | 99.3
N-H: COC(=O)C1=NC(O)=C[N]1 + hydrogen atom, [H] | 92.2
C-O: methyl radical, [CH3] + [O]C(=O)c1nc(O)c[nH]1 | 90.0
O-H: COC(=O)c1nc([O])c[nH]1 + hydrogen atom, [H] | 85.1

COC(=O)c1nc(S)c[nH]1:

C-H: COC(=O)c1nc(S)[c][nH]1 + hydrogen atom, [H] | 121.3
C-C: CO[C]=O + Sc1c[nH][c]n1 | 111.8
C-O: methoxy radical, C[O] + O=[C]c1nc(S)c[nH]1 | 101.6
C-H: [CH2]OC(=O)c1nc(S)c[nH]1 + hydrogen atom, [H] | 99.4
N-H: COC(=O)C1=NC(S)=C[N]1 + hydrogen atom, [H] | 93.4
C-S: COC(=O)c1n[c]c[nH]1 + sulfanyl radical, [SH] | 92.0
C-O: methyl radical, [CH3] + [O]C(=O)c1nc(S)c[nH]1 | 90.2
S-H: COC(=O)c1nc([S])c[nH]1 + hydrogen atom, [H] | 78.9

COc1c[nH]c(-c2ccccc2)n1:

C-C: COc1c[nH][c]n1 + phenyl radical, [c]1ccccc1 | 125.4
C-H: COc1[c][nH]c(-c2ccccc2)n1 + hydrogen atom, [H] | 115.5
C-H: COc1c[nH]c(-c2cc[c]cc2)n1 + hydrogen atom, [H] | 113.1
C-H: COc1c[nH]c(-c2c[c]ccc2)n1 + hydrogen atom, [H] | 112.6
C-H: COc1c[nH]c(-c2[c]cccc2)n1 + hydrogen atom, [H] | 111.3
C-O: methoxy radical, C[O] + [c]1c[nH]c(-c2ccccc2)n1 | 106.8
C-H: [CH2]Oc1c[nH]c(-c2ccccc2)n1 + hydrogen atom, [H] | 97.7
N-H: COC1=C[N]C(c2ccccc2)=N1 + hydrogen atom, [H] | 78.8
C-O: methyl radical, [CH3] + [O]c1c[nH]c(-c2ccccc2)n1 | 58.6

COc1c[nH]c(Br)n1:

C-H: COc1[c][nH]c(Br)n1 + hydrogen atom, [H] | 117.0
C-O: methoxy radical, C[O] + Brc1n[c]c[nH]1 | 106.9
C-H: [CH2]Oc1c[nH]c(Br)n1 + hydrogen atom, [H] | 98.0
C-Br: COc1c[nH][c]n1 + bromine atom, [Br] | 84.2
N-H: COC1=C[N]C(Br)=N1 + hydrogen atom, [H] | 81.8
C-O: methyl radical, [CH3] + [O]c1c[nH]c(Br)n1 | 59.0

COc1c[nH]c(C#N)n1:

C-C: COc1c[nH][c]n1 + [C]#N | 135.9
C-H: COc1[c][nH]c(C#N)n1 + hydrogen atom, [H] | 122.5
C-O: methoxy radical, C[O] + N#Cc1n[c]c[nH]1 | 107.9
C-H: [CH2]Oc1c[nH]c(C#N)n1 + hydrogen atom, [H] | 98.6
N-H: COC1=C[N]C(C#N)=N1 + hydrogen atom, [H] | 84.8
C-O: methyl radical, [CH3] + N#Cc1nc([O])c[nH]1 | 63.7